## Conformers (computed, gas phase, atoms numbered as in the SMILES, hydrogens last, ±0.4 kJ/mol)

### OC/N=C/C=C\[C@H]1CO1

conformer: shape | relative energy (kJ/mol)
1: H10-O1-C2-N3 -47°; O1-C2-N3-C4 -126°; N3-C4-C5-C6 -178°; C5-C6-C7-C8 148° | 0.0
2: H10-O1-C2-N3 44°; O1-C2-N3-C4 131°; N3-C4-C5-C6 -179°; C5-C6-C7-C8 -81° | 2.6
3: H10-O1-C2-N3 -45°; O1-C2-N3-C4 -131°; N3-C4-C5-C6 179°; C5-C6-C7-C8 -81° | 2.7

### OC/N=C\C=C/[C@H]1CO1

1: H10-O1-C2-N3 24°; O1-C2-N3-C4 170°; N3-C4-C5-C6 -177°; C5-C6-C7-C8 148° | 0.0
2: H10-O1-C2-N3 -61°; O1-C2-N3-C4 -67°; N3-C4-C5-C6 -173°; C5-C6-C7-C8 148° | 5.5
3: H10-O1-C2-N3 -24°; O1-C2-N3-C4 -170°; N3-C4-C5-C6 178°; C5-C6-C7-C8 76° | 7.6

### CNc1ncc2ncccc2c1C(=O)Oc1cncnn1

1: C1-N2-C3-N4 -1°; C11-C12-C13-O14 -169°; C12-C13-O15-C16 -177°; C13-O15-C16-C17 -57°; hydrogen bond N2-H···O14 1.85 Å | 0.0
2: C1-N2-C3-N4 0°; C11-C12-C13-O14 19°; C12-C13-O15-C16 -176°; C13-O15-C16-C17 -53° | 7.9

### N#Cc1ncccc1/N=N/C(=N/O)c1cc(C(F)F)ns1

1: C7-C8-N9-N10 150°; N9-N10-C11-N12 44°; C11-N12-O13-H25 -176°; N10-C11-C14-C15 2°; C15-C16-C17-F18 59° | 0.0
2: C7-C8-N9-N10 3°; N9-N10-C11-N12 36°; C11-N12-O13-H25 -177°; N10-C11-C14-C15 174°; C15-C16-C17-F18 -57° | 2.1
3: C7-C8-N9-N10 -13°; N9-N10-C11-N12 -38°; C11-N12-O13-H25 177°; N10-C11-C14-C15 -174°; C15-C16-C17-F18 -65° | 2.2